Enthalpies of homolysis (calculated, gas phase, 298.15 K, machine-learned potential, ±0.02 eV)

CS(=O)(=O)c1cccc(NCc2ccccc2)c1

bond,radicals formed,enthalpy of homolysis (eV)
C-H,CS(=O)(=O)c1[c]ccc(NCc2ccccc2)c1 + [H] (hydrogen atom),5.022
C-H,CS(=O)(=O)c1cc[c]c(NCc2ccccc2)c1 + [H] (hydrogen atom),4.912
C-H,CS(=O)(=O)c1cccc(NCc2cc[c]cc2)c1 + [H] (hydrogen atom),4.897
C-H,CS(=O)(=O)c1[c]c(NCc2ccccc2)ccc1 + [H] (hydrogen atom),4.891
C-H,CS(=O)(=O)c1c[c]cc(NCc2ccccc2)c1 + [H] (hydrogen atom),4.890
C-H,CS(=O)(=O)c1cccc(NCc2c[c]ccc2)c1 + [H] (hydrogen atom),4.887
C-H,CS(=O)(=O)c1cccc(NCc2[c]cccc2)c1 + [H] (hydrogen atom),4.887
C-H,[CH2]S(=O)(=O)c1cccc(NCc2ccccc2)c1 + [H] (hydrogen atom),4.524
C-N,CS(=O)(=O)c1c[c]ccc1 + [NH]Cc1ccccc1,4.482
C-C,[CH2]Nc1cccc(S(C)(=O)=O)c1 + [c]1ccccc1 (phenyl radical),4.118
N-H,CS(=O)(=O)c1cccc([N]Cc2ccccc2)c1 + [H] (hydrogen atom),3.941
C-S,C[S](=O)=O + [c]1cccc(NCc2ccccc2)c1,3.661
C-H,CS(=O)(=O)c1cccc(N[CH]c2ccccc2)c1 + [H] (hydrogen atom),3.531
C-S,[CH3] (methyl radical) + O=[S](=O)c1cccc(NCc2ccccc2)c1,3.121
C-N,CS(=O)(=O)c1cccc([NH])c1 + [CH2]c1ccccc1 (benzyl radical),2.770

CSCNc1cccc(-c2ccccc2)c1

bond,radicals formed,enthalpy of homolysis (eV)
C-C,CSCNc1c[c]ccc1 + [c]1ccccc1 (phenyl radical),5.111
C-H,CSCNc1cc[c]c(-c2ccccc2)c1 + [H] (hydrogen atom),4.922
C-H,CSCNc1cccc(-c2cc[c]cc2)c1 + [H] (hydrogen atom),4.895
C-H,CSCNc1[c]ccc(-c2ccccc2)c1 + [H] (hydrogen atom),4.888
C-H,CSCNc1cccc(-c2[c]cccc2)c1 + [H] (hydrogen atom),4.882
C-H,CSCNc1cccc(-c2c[c]ccc2)c1 + [H] (hydrogen atom),4.877
C-H,CSCNc1c[c]cc(-c2ccccc2)c1 + [H] (hydrogen atom),4.875
C-H,CSCNc1[c]c(-c2ccccc2)ccc1 + [H] (hydrogen atom),4.858
C-N,CSC[NH] + [c]1cccc(-c2ccccc2)c1,4.350
C-H,[CH2]SCNc1cccc(-c2ccccc2)c1 + [H] (hydrogen atom),4.081
N-H,CSC[N]c1cccc(-c2ccccc2)c1 + [H] (hydrogen atom),3.831
C-H,CS[CH]Nc1cccc(-c2ccccc2)c1 + [H] (hydrogen atom),3.807
C-S,[CH3] (methyl radical) + [S]CNc1cccc(-c2ccccc2)c1,3.193
C-N,[CH2]SC + [NH]c1cccc(-c2ccccc2)c1,2.870
C-S,C[S] + [CH2]Nc1cccc(-c2ccccc2)c1,2.802

CSCNc1cccc(C(C)=O)c1

bond,radicals formed,enthalpy of homolysis (eV)
C-H,CSCNc1cc[c]c(C(C)=O)c1 + [H] (hydrogen atom),4.895
C-H,CSCNc1c[c]cc(C(C)=O)c1 + [H] (hydrogen atom),4.885
C-H,CSCNc1[c]ccc(C(C)=O)c1 + [H] (hydrogen atom),4.879
C-H,CSCNc1[c]c(C(C)=O)ccc1 + [H] (hydrogen atom),4.857
C-N,CSC[NH] + CC(=O)c1c[c]ccc1,4.383
C-C,CSCNc1c[c]ccc1 + C[C]=O (acetyl radical),4.266
C-H,[CH2]C(=O)c1cccc(NCSC)c1 + [H] (hydrogen atom),4.206
C-H,[CH2]SCNc1cccc(C(C)=O)c1 + [H] (hydrogen atom),4.079
N-H,CSC[N]c1cccc(C(C)=O)c1 + [H] (hydrogen atom),3.879
C-H,CS[CH]Nc1cccc(C(C)=O)c1 + [H] (hydrogen atom),3.830
C-C,CSCNc1cccc([C]=O)c1 + [CH3] (methyl radical),3.690
C-S,[CH3] (methyl radical) + CC(=O)c1cccc(NC[S])c1,3.206
C-N,[CH2]SC + CC(=O)c1cccc([NH])c1,2.904
C-S,C[S] + [CH2]Nc1cccc(C(C)=O)c1,2.812

CSCNc1cccc(C=O)c1

bond,radicals formed,enthalpy of homolysis (eV)
C-H,CSCNc1cc[c]c(C=O)c1 + [H] (hydrogen atom),4.961
C-H,CSCNc1[c]c(C=O)ccc1 + [H] (hydrogen atom),4.928
C-H,CSCNc1c[c]cc(C=O)c1 + [H] (hydrogen atom),4.893
C-H,CSCNc1[c]ccc(C=O)c1 + [H] (hydrogen atom),4.879
C-N,CSC[NH] + O=Cc1c[c]ccc1,4.391
C-C,CSCNc1c[c]ccc1 + [CH]=O (formyl radical),4.322
C-H,[CH2]SCNc1cccc(C=O)c1 + [H] (hydrogen atom),4.073
C-H,CSCNc1cccc([C]=O)c1 + [H] (hydrogen atom),3.953
N-H,CSC[N]c1cccc(C=O)c1 + [H] (hydrogen atom),3.895
C-H,CS[CH]Nc1cccc(C=O)c1 + [H] (hydrogen atom),3.836
C-S,[CH3] (methyl radical) + O=Cc1cccc(NC[S])c1,3.207
C-N,[CH2]SC + [NH]c1cccc(C=O)c1,2.923
C-S,C[S] + [CH2]Nc1cccc(C=O)c1,2.816

CSCNc1cccc(CN)c1

bond,radicals formed,enthalpy of homolysis (eV)
C-H,CSCNc1cc[c]c(CN)c1 + [H] (hydrogen atom),4.928
C-H,CSCNc1[c]ccc(CN)c1 + [H] (hydrogen atom),4.914
C-H,CSCNc1c[c]cc(CN)c1 + [H] (hydrogen atom),4.873
C-H,CSCNc1[c]c(CN)ccc1 + [H] (hydrogen atom),4.868
N-H,CSCNc1cccc(C[NH])c1 + [H] (hydrogen atom),4.359
C-N,CSC[NH] + NCc1c[c]ccc1,4.350
C-C,CSCNc1c[c]ccc1 + [CH2]N,4.125
C-H,[CH2]SCNc1cccc(CN)c1 + [H] (hydrogen atom),4.073
N-H,CSC[N]c1cccc(CN)c1 + [H] (hydrogen atom),3.836
C-H,CS[CH]Nc1cccc(CN)c1 + [H] (hydrogen atom),3.801
C-H,CSCNc1cccc([CH]N)c1 + [H] (hydrogen atom),3.489
C-N,[CH2]c1cccc(NCSC)c1 + [NH2] (amino radical),3.187
C-S,[CH3] (methyl radical) + NCc1cccc(NC[S])c1,3.184
C-N,[CH2]SC + [NH]c1cccc(CN)c1,2.849
C-S,C[S] + [CH2]Nc1cccc(CN)c1,2.797

CSCNc1cccc(CO)c1

bond,radicals formed,enthalpy of homolysis (eV)
C-H,CSCNc1cc[c]c(CO)c1 + [H] (hydrogen atom),4.928
C-H,CSCNc1[c]c(CO)ccc1 + [H] (hydrogen atom),4.912
C-H,CSCNc1[c]ccc(CO)c1 + [H] (hydrogen atom),4.883
C-H,CSCNc1c[c]cc(CO)c1 + [H] (hydrogen atom),4.876
O-H,CSCNc1cccc(C[O])c1 + [H] (hydrogen atom),4.539
C-N,CSC[NH] + OCc1c[c]ccc1,4.357
C-C,CSCNc1c[c]ccc1 + [CH2]O,4.304
C-H,[CH2]SCNc1cccc(CO)c1 + [H] (hydrogen atom),4.121
N-H,CSC[N]c1cccc(CO)c1 + [H] (hydrogen atom),3.873
C-H,CS[CH]Nc1cccc(CO)c1 + [H] (hydrogen atom),3.812
C-H,CSCNc1cccc([CH]O)c1 + [H] (hydrogen atom),3.644
C-O,[CH2]c1cccc(NCSC)c1 + [OH] (hydroxyl radical),3.551
C-S,[CH3] (methyl radical) + OCc1cccc(NC[S])c1,3.201
C-N,[CH2]SC + [NH]c1cccc(CO)c1,2.869
C-S,C[S] + [CH2]Nc1cccc(CO)c1,2.807

CSCNc1cccc(Cc2ccccc2)c1

bond,radicals formed,enthalpy of homolysis (eV)
C-H,CSCNc1cc[c]c(Cc2ccccc2)c1 + [H] (hydrogen atom),4.931
C-H,CSCNc1[c]ccc(Cc2ccccc2)c1 + [H] (hydrogen atom),4.918
C-H,CSCNc1cccc(Cc2cc[c]cc2)c1 + [H] (hydrogen atom),4.896
C-H,CSCNc1cccc(Cc2[c]cccc2)c1 + [H] (hydrogen atom),4.879
C-H,CSCNc1cccc(Cc2c[c]ccc2)c1 + [H] (hydrogen atom),4.876
C-H,CSCNc1c[c]cc(Cc2ccccc2)c1 + [H] (hydrogen atom),4.870
C-H,CSCNc1[c]c(Cc2ccccc2)ccc1 + [H] (hydrogen atom),4.838
C-N,CSC[NH] + [c]1cccc(Cc2ccccc2)c1,4.406
C-H,[CH2]SCNc1cccc(Cc2ccccc2)c1 + [H] (hydrogen atom),4.114
C-C,[CH2]c1cccc(NCSC)c1 + [c]1ccccc1 (phenyl radical),3.998
C-C,CSCNc1c[c]ccc1 + [CH2]c1ccccc1 (benzyl radical),3.985
C-H,CS[CH]Nc1cccc(Cc2ccccc2)c1 + [H] (hydrogen atom),3.871
N-H,CSC[N]c1cccc(Cc2ccccc2)c1 + [H] (hydrogen atom),3.869
C-H,CSCNc1cccc([CH]c2ccccc2)c1 + [H] (hydrogen atom),3.680
C-S,[CH3] (methyl radical) + [S]CNc1cccc(Cc2ccccc2)c1,3.222
C-N,[CH2]SC + [NH]c1cccc(Cc2ccccc2)c1,2.909
C-S,C[S] + [CH2]Nc1cccc(Cc2ccccc2)c1,2.857

CSCNc1cccc(Cl)c1

bond,radicals formed,enthalpy of homolysis (eV)
C-H,CSCNc1cc[c]c(Cl)c1 + [H] (hydrogen atom),5.010
C-H,CSCNc1[c]c(Cl)ccc1 + [H] (hydrogen atom),4.944
C-H,CSCNc1[c]ccc(Cl)c1 + [H] (hydrogen atom),4.902
C-H,CSCNc1c[c]cc(Cl)c1 + [H] (hydrogen atom),4.885
C-N,CSC[NH] + Clc1c[c]ccc1,4.355
C-Cl,CSCNc1c[c]ccc1 + [Cl] (chlorine atom),4.197
C-H,[CH2]SCNc1cccc(Cl)c1 + [H] (hydrogen atom),4.103
N-H,CSC[N]c1cccc(Cl)c1 + [H] (hydrogen atom),3.864
C-H,CS[CH]Nc1cccc(Cl)c1 + [H] (hydrogen atom),3.811
C-S,[CH3] (methyl radical) + [S]CNc1cccc(Cl)c1,3.192
C-N,[CH2]SC + [NH]c1cccc(Cl)c1,2.888
C-S,C[S] + [CH2]Nc1cccc(Cl)c1,2.795